**Computed isomers (gas phase, 298.15 K)**

C7H10O2 (±0.8 kJ/mol):

isomer: relative enthalpy (kJ/mol)
- C=C(/C=C\[C@H]1CO1)OC: 10
- C=C(/C=C/[C@H]1CO1)OC: 0

C15H22 (±1 kJ/mol):

- CC[C@H]1CCCC[C@H]1Cc1ccccc1: 2
- CC[C@H]1CCCC[C@@H]1Cc1ccccc1: 0

C13H17NO (±3 kJ/mol):

- C=CCN(C)C(=O)CCc1ccccc1: 61
- CC(C)(C)c1c[nH]c2cc(CO)ccc12: 0

C3H2BrN3 (±1.4 kJ/mol):

- Brc1ccnnn1: 63
- Brc1nccnn1: 2
- Brc1cncnn1: 0

C18H29BN2O2S (±1.4 kJ/mol):

- C[C@]1(B(O)OCSc2cccc3c2CCC3)CCNCC[C@@H](N)C1: 1
- C[C@]1(B(O)OCSc2cccc3c2CCC3)CCNCC[C@H](N)C1: 0

C7H11NO (±0.8 kJ/mol):

- C=C(C)/C=C\NC(C)=O: 9
- C=C(C)/C=C/NC(C)=O: 0